Conformers (computed, gas phase, atoms numbered as in the SMILES, hydrogens last, ±0.004 eV)

NC(=O)CC(=O)NCC=O:

| conformer | shape | relative energy (eV) |
| --- | --- | --- |
| 1 | H11-N1-C2-O3 7°; N1-C2-C4-C5 42°; C2-C4-C5-O6 -51°; C4-C5-N7-C8 179°; C5-N7-C8-C9 -179°; hydrogen bond N1-H···O6 2.01 Å | 0.000 |
| 2 | H11-N1-C2-O3 -6°; N1-C2-C4-C5 -125°; C2-C4-C5-O6 139°; C4-C5-N7-C8 169°; C5-N7-C8-C9 -73°; hydrogen bond N7-H···O3 1.98 Å | 0.054 |
| 3 | H11-N1-C2-O3 178°; N1-C2-C4-C5 129°; C2-C4-C5-O6 -145°; C4-C5-N7-C8 179°; C5-N7-C8-C9 -180°; hydrogen bond N7-H···O3 2.03 Å | 0.064 |

CSC[C@H](C)C[N+](=O)[O-]:

| conformer | shape | relative energy (eV) |
| --- | --- | --- |
| 1 | C1-S2-C3-C4 67°; S2-C3-C4-C5 -176°; C3-C4-C6-N7 -174°; C4-C6-N7-O8 -119° | 0.000 |
| 2 | C1-S2-C3-C4 -76°; S2-C3-C4-C5 -69°; C3-C4-C6-N7 -61°; C4-C6-N7-O8 122° | 0.021 |
| 3 | C1-S2-C3-C4 -69°; S2-C3-C4-C5 -64°; C3-C4-C6-N7 -177°; C4-C6-N7-O8 61° | 0.042 |
| 4 | C1-S2-C3-C4 180°; S2-C3-C4-C5 -174°; C3-C4-C6-N7 180°; C4-C6-N7-O8 -118° | 0.047 |
| 5 | C1-S2-C3-C4 -163°; S2-C3-C4-C5 -168°; C3-C4-C6-N7 74°; C4-C6-N7-O8 -76° | 0.051 |

CS(=O)(=O)/N=C/C=C\c1ccc([N+](=O)[O-])cc1:

| conformer | shape | relative energy (eV) |
| --- | --- | --- |
| 1 | C1-S2-N5-C6 130°; N5-C6-C7-C8 -173°; C7-C8-C9-C10 -141°; C11-C12-N13-O14 1° | 0.000 |
| 2 | C1-S2-N5-C6 132°; N5-C6-C7-C8 -172°; C7-C8-C9-C10 -141°; C11-C12-N13-O14 -179° | 0.000 |
| 3 | C1-S2-N5-C6 135°; N5-C6-C7-C8 174°; C7-C8-C9-C10 -40°; C11-C12-N13-O14 1° | 0.004 |

CS(=O)(=O)/N=C\C=C/c1ccc([N+](=O)[O-])cc1:

| conformer | shape | relative energy (eV) |
| --- | --- | --- |
| 1 | C1-S2-N5-C6 177°; N5-C6-C7-C8 -167°; C7-C8-C9-C10 -141°; C11-C12-N13-O14 1° | 0.000 |
| 2 | C1-S2-N5-C6 176°; N5-C6-C7-C8 -166°; C7-C8-C9-C10 -141°; C11-C12-N13-O14 178° | 0.001 |
| 3 | C1-S2-N5-C6 -180°; N5-C6-C7-C8 -180°; C7-C8-C9-C10 -91°; C11-C12-N13-O14 0° | 0.071 |

C#Cc1ccccc1[C@H](O)c1nn[nH]c1Sc1ncsn1:

| conformer | shape | relative energy (eV) |
| --- | --- | --- |
| 1 | C7-C8-C9-O10 42°; C8-C9-O10-H28 -152°; C8-C9-C11-N12 147°; N14-C15-S16-C17 -94°; C15-S16-C17-N18 19°; hydrogen bond O10-H···N12 2.11 Å | 0.000 |
| 2 | C7-C8-C9-O10 25°; C8-C9-O10-H28 -170°; C8-C9-C11-N12 176°; N14-C15-S16-C17 85°; C15-S16-C17-N18 -32° | 0.009 |
| 3 | C7-C8-C9-O10 -117°; C8-C9-O10-H28 -123°; C8-C9-C11-N12 130°; N14-C15-S16-C17 -91°; C15-S16-C17-N18 28°; hydrogen bond O10-H···N12 2.08 Å | 0.025 |
| 4 | C7-C8-C9-O10 19°; C8-C9-O10-H28 -172°; C8-C9-C11-N12 -170°; N14-C15-S16-C17 25°; C15-S16-C17-N18 -19°; hydrogen bond N14-H···N18 2.03 Å | 0.031 |

CC(C)/C=C/C=C/C=C/CN:

| conformer | shape | relative energy (eV) |
| --- | --- | --- |
| 1 | C1-C2-C4-C5 119°; C4-C5-C6-C7 -180°; C6-C7-C8-C9 -180°; C8-C9-C10-N11 -116°; C9-C10-N11-H27 53° | 0.000 |
| 2 | C1-C2-C4-C5 121°; C4-C5-C6-C7 179°; C6-C7-C8-C9 179°; C8-C9-C10-N11 116°; C9-C10-N11-H27 64° | 0.013 |
| 3 | C1-C2-C4-C5 119°; C4-C5-C6-C7 180°; C6-C7-C8-C9 180°; C8-C9-C10-N11 -122°; C9-C10-N11-H27 -59° | 0.069 |
| 4 | C1-C2-C4-C5 115°; C4-C5-C6-C7 178°; C6-C7-C8-C9 -30°; C8-C9-C10-N11 118°; C9-C10-N11-H27 64° | 0.135 |
| 5 | C1-C2-C4-C5 -118°; C4-C5-C6-C7 -30°; C6-C7-C8-C9 180°; C8-C9-C10-N11 0°; C9-C10-N11-H27 59° | 0.138 |